## Calculated deprotonation enthalpies of CCOB(O)C1c2nncnc2CC1C (isolated molecules, 298.15 K, from a machine-learned potential, ±3 kJ/mol)

| ion formed | atom | deprotonation enthalpy (kJ/mol) |
| --- | --- | --- |
| CCOB([O-])C1c2nncnc2CC1C | O | 1470.5 |